Enthalpies of isomers, calculated (gas phase, 298.15 K)

C8H16ClNO2 (±0.9 kJ/mol):

isomer                        ΔH relative to the lowest isomer listed (kJ/mol)
CC(C)CCN[C@@]1(Cl)OC[C@H]1O   7
CC(C)CCN[C@@]1(Cl)OC[C@@H]1O  0

C6H8BNO3S (±2 kJ/mol):

isomer                   ΔH relative to the lowest isomer listed (kJ/mol)
O/N=C(\Cc1cccs1)B(O)O    184
C[S@@](=O)c1ncccc1B(O)O  104
CC(=O)c1nc(CB(O)O)cs1    0

C13H17Br (±1 kJ/mol):

isomer                           ΔH relative to the lowest isomer listed (kJ/mol)
Br[C@@H]1CCC[C@@H](Cc2ccccc2)C1  1
Br[C@@H]1CCC[C@H](Cc2ccccc2)C1   0

C8H13NO2 (±0.9 kJ/mol):

isomer                         ΔH relative to the lowest isomer listed (kJ/mol)
C=C[C@@H]1CCC[C@@H](C(N)=O)O1  8
C=C[C@@H]1CCC[C@H](C(N)=O)O1   0

C14H10N2O2S (±3 kJ/mol):

isomer                                ΔH relative to the lowest isomer listed (kJ/mol)
N#C[C@@H](OC(=O)c1snc2c1CC2)c1ccccc1  243
O=S(=O)(c1ccccc1)c1nccc2ccncc12       134
O=S(=O)(c1ccc2ccccc2c1)c1ncccn1       130
O=C(O)c1cc[nH]c1Sc1cccc2cccnc12       0

C14H22BrF2N3OS2Si (±1.4 kJ/mol):

isomer                                                                 ΔH relative to the lowest isomer listed (kJ/mol)
C[Si@@](CF)(CS)[C@@H]1NCC[C@H]2C[C@H](F)[C@H](Oc3cnsc3Br)[C@@H]2N1     7
C[Si@@](CF)(CS)[C@@H]1NCC[C@@H]2C[C@H](F)[C@@H](Oc3cnsc3Br)[C@H]2N1    2
C[Si@@](CF)(CS)[C@@H]1NCC[C@@H]2C[C@@H](F)[C@@H](Oc3cnsc3Br)[C@@H]2N1  1
C[Si@@](CF)(CS)[C@@H]1NCC[C@@H]2C[C@H](F)[C@H](Oc3cnsc3Br)[C@@H]2N1    0

C15H20N2O3S2 (±1.3 kJ/mol):

isomer                                                     ΔH relative to the lowest isomer listed (kJ/mol)
CS[C@@H]1c2nnc(O)cc2C[C@@H]1S(=O)(=O)[C@]12CCC[C@@H]1CC2   129
CS[C@@H]1c2nnc(O)cc2C[C@@H]1S(=O)(=O)[C@@]12CCC[C@@H]1CC2  22
CS[C@@H]1c2nnc(O)cc2C[C@@H]1S(=O)(=O)[C@]12CCC[C@H]1CC2    19
CS[C@@H]1c2nnc(O)cc2C[C@H]1S(=O)(=O)[C@@]12CCC[C@@H]1CC2   0

C13H14ClN (±3 kJ/mol):

isomer                          ΔH relative to the lowest isomer listed (kJ/mol)
CC(C)c1ccc(-c2ccc(Cl)cc2)[nH]1  33
CC(C)(C)c1ccc2ccc(Cl)nc2c1      4
CC(C)(C)c1ccc2ccc(Cl)cc2n1      0